## Calculated vibrations (gas phase, harmonic)

### CCCOC(=O)Cc1ccccc1, C11H14O2

Vibrational wavenumbers, cm⁻¹: 14, 28, 43, 69, 107, 135, 221, 232, 269, 292, 358, 409, 423, 471, 491, 540, 628, 657, 706, 732, 771, 780, 855, 859, 860, 888, 933, 934, 964, 988, 1001, 1006, 1020, 1050, 1087, 1103, 1126, 1160, 1175, 1193, 1200, 1224, 1284, 1304, 1320, 1322, 1339, 1365, 1386, 1415, 1428, 1481, 1490, 1492, 1496, 1509, 1515, 1533, 1634, 1653, 1791, 3037, 3044, 3076, 3080, 3092, 3114, 3124, 3137, 3144, 3176, 3178, 3189, 3198, 3208
Zero-point energy: 143.8 kcal/mol
Entropy at 298.15 K (vibrations below 60 cm^-1 counted as 60): 469.4 J/(mol K)
Rotational constants (GHz): 1.199, 0.572, 0.483

### CCOC(=O)CB(O)O, C4H9BO4

Vibrational wavenumbers, cm⁻¹: 29, 70, 90, 130, 168, 239, 268, 319, 370, 411, 421, 504, 592, 630, 753, 787, 805, 816, 886, 902, 974, 1036, 1070, 1126, 1148, 1161, 1187, 1194, 1306, 1345, 1397, 1405, 1432, 1450, 1464, 1496, 1508, 1528, 1749, 3036, 3054, 3072, 3116, 3131, 3135, 3144, 3683, 3852
Zero-point energy: 90.6 kcal/mol
Entropy at 298.15 K (vibrations below 60 cm^-1 counted as 60): 412.8 J/(mol K)
Rotational constants (GHz): 4.489, 0.704, 0.631

### CCOC(=O)CC(=O)OO, C5H8O5

Vibrational wavenumbers, cm⁻¹: 15, 37, 68, 86, 152, 181, 255, 264, 310, 360, 416, 426, 470, 585, 619, 702, 810, 816, 879, 890, 968, 978, 999, 1078, 1148, 1169, 1189, 1278, 1303, 1308, 1362, 1405, 1437, 1461, 1496, 1504, 1508, 1528, 1802, 1809, 3056, 3074, 3091, 3120, 3138, 3147, 3157, 3518
Zero-point energy: 86.3 kcal/mol
Entropy at 298.15 K (vibrations below 60 cm^-1 counted as 60): 434.4 J/(mol K)
Rotational constants (GHz): 1.884, 0.840, 0.655

### CCOC(=O)CC(F)(F)F, C5H7F3O2

Vibrational wavenumbers, cm⁻¹: 20, 74, 87, 109, 147, 200, 264, 318, 340, 348, 405, 532, 537, 605, 660, 762, 816, 859, 906, 947, 971, 1070, 1148, 1151, 1154, 1189, 1254, 1308, 1318, 1319, 1400, 1427, 1445, 1461, 1497, 1508, 1529, 1816, 3055, 3073, 3093, 3117, 3136, 3145, 3146
Zero-point energy: 78.1 kcal/mol
Entropy at 298.15 K (vibrations below 60 cm^-1 counted as 60): 423.1 J/(mol K)
Rotational constants (GHz): 3.541, 0.587, 0.558

### CCOC(=O)CC(N)=O, C5H9NO3

Vibrational wavenumbers, cm⁻¹: 26, 51, 78, 131, 166, 258, 271, 352, 385, 415, 429, 512, 580, 622, 711, 776, 816, 868, 916, 972, 980, 1071, 1134, 1149, 1188, 1204, 1248, 1307, 1369, 1384, 1410, 1438, 1455, 1496, 1508, 1527, 1622, 1766, 1777, 3055, 3058, 3073, 3117, 3136, 3146, 3160, 3558, 3713
Zero-point energy: 92.0 kcal/mol
Entropy at 298.15 K (vibrations below 60 cm^-1 counted as 60): 412.5 J/(mol K)
Rotational constants (GHz): 4.464, 0.742, 0.659

### CCOC(=O)CCOC, C6H12O3

Vibrational wavenumbers, cm⁻¹: 20, 61, 76, 107, 149, 169, 226, 264, 268, 315, 360, 411, 531, 599, 702, 815, 867, 885, 926, 1025, 1045, 1070, 1107, 1149, 1175, 1188, 1189, 1206, 1243, 1276, 1289, 1305, 1387, 1411, 1428, 1439, 1466, 1481, 1496, 1501, 1508, 1510, 1525, 1528, 1794, 2994, 3000, 3043, 3053, 3055, 3065, 3068, 3112, 3134, 3134, 3142, 3143
Zero-point energy: 113.6 kcal/mol
Entropy at 298.15 K (vibrations below 60 cm^-1 counted as 60): 430.3 J/(mol K)
Rotational constants (GHz): 3.556, 0.698, 0.681